# Electron affinities of radicals, computed (isolated molecules, 298.15 K, machine-learned potential, ±0.5 kcal/mol)

radical: anion, electron affinity (kcal/mol)
[NH]Cc1nc(O)cs1: [NH-]Cc1nc(O)cs1, 33.6
NCc1nc([O])cs1: NCc1nc([O-])cs1, 51.4
[C]#CC1CCCC1C#N: [C-]#CC1CCCC1C#N, 78.2
C#CC1CCC[C]1C#N: C#CC1CCC[C-]1C#N, 32.3
O=C1[CH]CCN1CO: O=C1[CH-]CCN1CO, 39.7
[O]CN1CCCC1=O: O=C1CCCN1C[O-], 56.2